# Geometry and vibrations, computed (gas phase, Å, at the energy minimum)

## C/N=C/[C@H]1CO1, C4H7NO

Frequencies (harmonic, cm-1): 102, 186, 199, 216, 434, 461, 497, 846, 874, 920, 978, 1038, 1098, 1138, 1141, 1159, 1171, 1223, 1262, 1333, 1436, 1445, 1489, 1509, 1529, 1734, 3000, 3014, 3097, 3112, 3121, 3176, 3210
Zero-point energy: 2.923 eV
Entropy at 298.15 K (vibrations below 60 cm^-1 counted as 60): 329.9 J/(mol K)
Rotational constants (GHz): 14.886, 1.697, 1.681

13
C/N=C/[C@H]1CO1 C4H7NO
H 2.08 -1.15 -2.14
O -2.12 1.11 0.06
H 2.70 -1.44 -0.53
C -1.72 0.86 1.40
N 0.67 -0.99 -0.63
H -1.79 -1.00 0.21
C 2.03 -0.81 -1.11
H -1.01 1.57 1.80
C -1.30 -0.04 0.33
H 0.53 1.04 -0.20
H 2.37 0.23 -1.06
C 0.08 0.04 -0.20
H -2.51 0.55 2.07

## C/N=C/C=O, C3H5NO

Frequencies (harmonic, cm-1): 119, 205, 222, 291, 493, 547, 897, 1034, 1035, 1116, 1139, 1186, 1331, 1390, 1441, 1488, 1504, 1696, 1761, 2985, 3012, 3056, 3106, 3125
Zero-point energy: 2.119 eV
Entropy at 298.15 K (vibrations below 60 cm^-1 counted as 60): 310.0 J/(mol K)
Rotational constants (GHz): 35.064, 2.348, 2.230

10
C/N=C/C=O C3H5NO
C 0.04 1.23 -1.61
C -0.30 -1.00 1.33
N -0.62 -0.14 0.21
H -0.77 -1.97 1.16
H -1.03 1.39 -1.79
C 0.35 0.34 -0.46
H 0.77 -1.13 1.48
H 1.40 0.14 -0.25
H -0.75 -0.58 2.22
O 0.90 1.73 -2.29

## C/N=C/CF, C3H6FN

Frequencies (harmonic, cm-1): 82, 189, 206, 290, 461, 528, 858, 1003, 1056, 1081, 1121, 1142, 1187, 1263, 1355, 1418, 1445, 1490, 1508, 1508, 1738, 3004, 3027, 3060, 3101, 3123, 3140
Zero-point energy: 2.441 eV
Entropy at 298.15 K (vibrations below 60 cm^-1 counted as 60): 318.3 J/(mol K)
Rotational constants (GHz): 22.928, 2.205, 2.116

11
C/N=C/CF C3H6FN
H 0.14 -1.79 1.71
H 0.52 -2.23 0.02
C -0.87 1.35 -1.00
N -0.48 0.00 -0.65
H -0.58 1.54 -2.03
H 0.66 0.71 0.94
C 0.69 -1.50 0.81
H -1.96 1.43 -0.94
C 0.28 -0.14 0.35
H -0.42 2.11 -0.35
F 2.04 -1.49 1.13